**Calculated vibrations (isolated molecules, harmonic)**

NC(=O)N1CS[C@](O)(/C=C\c2nncc3c2CCN3)C1, C12H15N5O2S

Frequencies (harmonic, cm-1): 10, 25, 47, 92, 94, 115, 144, 153, 158, 185, 218, 224, 255, 267, 282, 358, 376, 402, 415, 428, 435, 490, 514, 535, 549, 563, 581, 591, 596, 637, 664, 671, 730, 754, 773, 786, 795, 826, 839, 857, 874, 898, 900, 930, 957, 962, 992, 1024, 1048, 1053, 1082, 1085, 1111, 1133, 1145, 1168, 1189, 1203, 1220, 1237, 1245, 1246, 1258, 1296, 1300, 1331, 1333, 1342, 1384, 1387, 1438, 1456, 1466, 1487, 1501, 1505, 1510, 1525, 1535, 1620, 1624, 1635, 1691, 1754, 3027, 3047, 3047, 3056, 3115, 3119, 3123, 3127, 3152, 3172, 3196, 3336, 3575, 3617, 3689
Zero-point energy: 7.557 eV
Entropy at 298.15 K (vibrations below 60 cm^-1 counted as 60): 563.7 J/(mol K)
Rotational constants (GHz): 0.984, 0.139, 0.133

NC(=O)N/C(C#CNc1nnns1)=N/O, C5H5N7O2S

Frequencies (harmonic, cm-1): 20, 33, 35, 57, 69, 86, 152, 200, 255, 258, 265, 283, 306, 340, 359, 423, 435, 441, 469, 502, 574, 581, 600, 613, 652, 661, 673, 711, 739, 768, 842, 937, 961, 1038, 1083, 1145, 1181, 1276, 1323, 1369, 1402, 1416, 1420, 1518, 1570, 1625, 1680, 1796, 2327, 3555, 3619, 3654, 3734, 3844
Zero-point energy: 3.464 eV
Entropy at 298.15 K (vibrations below 60 cm^-1 counted as 60): 519.9 J/(mol K)
Rotational constants (GHz): 1.774, 0.205, 0.184

NC(=O)N/C(C#CNc1nnns1)=N\O, C5H5N7O2S

Frequencies (harmonic, cm-1): 16, 34, 52, 57, 88, 100, 131, 175, 263, 274, 306, 319, 347, 355, 380, 384, 430, 459, 499, 535, 549, 561, 583, 613, 655, 656, 690, 710, 736, 769, 815, 941, 957, 1053, 1087, 1114, 1198, 1277, 1306, 1336, 1356, 1415, 1459, 1538, 1574, 1638, 1672, 1800, 2339, 3596, 3617, 3622, 3719, 3859
Zero-point energy: 3.472 eV
Entropy at 298.15 K (vibrations below 60 cm^-1 counted as 60): 515.2 J/(mol K)
Rotational constants (GHz): 1.110, 0.275, 0.222